Heats of reaction, computed (gas phase, 298.15 K, ±0.7 kcal/mol)

reaction	type	ΔH (kcal/mol)	ΔG (kcal/mol)
C=C(C)C(O)(C#N)CO + O = CC(C)(O)C(O)(C#N)CO	addition of water to the C=C bond	-15.0	-2.7
C=C(C)C(O)(C#N)CO + ClCl = C=C(C)C(O)(C#N)C(O)Cl + Cl	chlorination of a saturated carbon	-29.3	-28.3
OB(OC(F)(F)F)C(O)(CNc1cnsc1)c1nnns1 = OB(OC(F)(F)F)C(=CNc1cnsc1)c1nnns1 + O	loss of water	-14.4	-25.2
OB(OC(F)(F)F)C(O)(CNc1cnsc1)c1nnns1 + ClCl = OB(OC(F)(F)F)C(O)(c1nnns1)C(Cl)Nc1cnsc1 + Cl	chlorination of a saturated carbon	-36.8	-35.4
N#Cc1cc(C2CC2)oc1F + C = C#N + Cc1cc(C2CC2)oc1F	exchange of groups with methane	7.5	6.8
N#Cc1cc(C2CC2)oc1F + ClCl = N#Cc1c(F)oc(C2CC2)c1Cl + Cl	chlorination of the aromatic ring	-24.5	-24.1
c1nc2c([nH]1)COCC2 + ClCl = ClC1Cc2nc[nH]c2CO1 + Cl	chlorination of a saturated carbon	-33.3	-32.7
c1nc2c([nH]1)COCC2 + O[N+](=O)[O-] = O=[N+]([O-])c1nc2c([nH]1)COCC2 + O	nitration of the aromatic ring with nitric acid	-27.4	-26.0